**Heats of reaction, calculated (isolated molecules, 298.15 K, ±0.7 kcal/mol)**

reaction: reaction enthalpy (kcal/mol) | Gibbs energy of reaction (kcal/mol) | log10 K
- OCC(CO)c1ccc(Cl)cc1 = C=C(CO)c1ccc(Cl)cc1 + O (water): 7.4 | -4.4 | 3.2
- OCC(CO)c1ccc(Cl)cc1 + ClCl (chlorine) = OCC(CO)c1ccc(Cl)cc1Cl + Cl (hydrogen chloride): -28.3 | -27.9 | 20.5
- OCC(CO)c1ccc(Cl)cc1 = O=CC(CO)c1ccc(Cl)cc1 + [H][H] (hydrogen): 16.7 | 7.3 | -5.3
- OCC(CO)c1ccc(Cl)cc1 + O[N+](=O)[O-] (nitric acid) = O=[N+]([O-])c1cc(Cl)ccc1C(CO)CO + O (water): -26.0 | -24.7 | 18.1